# Geometry and vibrations of O=C(F)CS, C2H3FOS, calculated (isolated molecules, Å, at the energy minimum)

8
O=C(F)CS C2H3FOS
C -0.360 -0.509 0.041
F -0.475 1.028 1.788
H -1.382 -0.304 -0.277
O 1.014 1.484 0.231
S 0.640 -1.174 -1.299
H -0.414 -1.268 0.818
H 0.797 -0.012 -1.942
C 0.181 0.755 0.640

Vibrational wavenumbers, cm⁻¹: 71, 144, 223, 393, 532, 629, 764, 858, 893, 1018, 1124, 1217, 1333, 1455, 1904, 2716, 3071, 3130
Zero-point energy: 1.331 eV
Entropy at 298.15 K (vibrations below 60 cm^-1 counted as 60): 324.3 J/(mol K)
Rotational constants (GHz): 10.146, 2.292, 1.907